Tautomers (calculated, isolated molecules, 298.15 K, ±2 kJ/mol)

tautomer A: tautomer B, ΔH (A to B) (kJ/mol), ΔG (A to B) (kJ/mol), B at equilibrium (%)
- COC(=O)c1cc(O)[nH]c(=O)n1: COC(=O)c1cc(=O)[nH]c(=O)[nH]1, -96.3, -96.3, >99
- COC(=O)c1cc(O)nc(=O)[nH]1: COC(=O)c1cc(=O)[nH]c(=O)[nH]1, -48.2, -48.7, >99
- COC(=O)c1cc(=O)[nH]c(O)n1: COC(=O)c1cc(=O)[nH]c(=O)[nH]1, -55.1, -56.2, >99
- COC(=O)C1=NC(O)=NC(=O)C1: COC(=O)c1cc(=O)[nH]c(=O)[nH]1, -146.7, -144.6, >99
- COc1ccc(-c2cc(O)[nH]c(=O)n2)cc1: COc1ccc(-c2cc(=O)[nH]c(=O)[nH]2)cc1, -80.4, -80.4, >99
- COc1ccc(C2=NC(=O)NC(=O)C2)cc1: COc1ccc(-c2cc(=O)[nH]c(=O)[nH]2)cc1, -52.2, -50.2, >99
- COc1ccc(-c2cc(O)nc(O)n2)cc1: COc1ccc(-c2cc(=O)[nH]c(=O)[nH]2)cc1, -43.2, -45.0, >99
- COc1ccc(C2=NC(=O)N=C(O)C2)cc1: COc1ccc(-c2cc(=O)[nH]c(=O)[nH]2)cc1, -117.8, -116.0, >99
- CP(C)c1cc(O)[nH]c(=O)n1: CP(C)c1cc(=O)[nH]c(=O)[nH]1, -86.0, -85.3, >99
- CP(C)C1=NC(=O)NC(=O)C1: CP(C)c1cc(=O)[nH]c(=O)[nH]1, -58.5, -55.2, >99
- CP(C)c1cc(O)nc(=O)[nH]1: CP(C)c1cc(=O)[nH]c(=O)[nH]1, -46.3, -46.9, >99
- CP(C)c1cc(=O)nc(O)[nH]1: CP(C)c1cc(=O)[nH]c(=O)[nH]1, -72.9, -72.6, >99
- CS(=O)(=O)c1cc(O)[nH]c(=O)n1: CS(=O)(=O)c1cc(=O)[nH]c(=O)[nH]1, -70.5, -70.1, >99
- CS(=O)(=O)C1=NC(O)=NC(=O)C1: CS(=O)(=O)c1cc(=O)[nH]c(=O)[nH]1, -123.7, -121.3, >99
- CS(=O)(=O)C1=NC(=O)N=C(O)C1: CS(=O)(=O)c1cc(=O)[nH]c(=O)[nH]1, -114.6, -112.0, >99
- CS(=O)(=O)c1cc(O)nc(O)n1: CS(=O)(=O)c1cc(=O)[nH]c(=O)[nH]1, -40.1, -41.6, >99